Conformers, computed (gas phase, atoms numbered as in the SMILES, hydrogens last, machine-learned potential, ±0.004 eV)

**N#CCC(=O)SCc1ccco1**

conformer: shape | energy above the lowest (eV)
- 1: C2-C3-C4-O5 -26°; C3-C4-S6-C7 173°; C4-S6-C7-C8 -80°; S6-C7-C8-C9 97° | 0.000
- 2: C2-C3-C4-O5 -25°; C3-C4-S6-C7 175°; C4-S6-C7-C8 -177°; S6-C7-C8-C9 -106° | 0.060
- 3: C2-C3-C4-O5 -82°; C3-C4-S6-C7 -178°; C4-S6-C7-C8 -179°; S6-C7-C8-C9 -105° | 0.064
- 4: C2-C3-C4-O5 -85°; C3-C4-S6-C7 -178°; C4-S6-C7-C8 177°; S6-C7-C8-C9 106° | 0.070

**CNc1cc2ncc3nc[nH]c3c2cc1C(=O)OC**

- 1: C1-N2-C3-C4 2°; C14-C15-C16-O17 180°; C15-C16-O18-C19 180°; hydrogen bond N2-H···O17 1.89 Å | 0.000
- 2: C1-N2-C3-C4 -9°; C14-C15-C16-O17 -7°; C15-C16-O18-C19 -179° | 0.112

**C[Si](C)(C)[C@H]1CCC[C@H](Oc2cc([N+](=O)[O-])c(F)s2)C1**

- 1: C1-Si2-C5-C6 58°; C8-C9-O10-C11 165°; C9-O10-C11-C12 -7°; C12-C13-N14-O15 -178°; Si2 on C5 equatorial; O10 on C9 axial | 0.000
- 2: C1-Si2-C5-C6 175°; C8-C9-O10-C11 76°; C9-O10-C11-C12 5°; C12-C13-N14-O15 1°; Si2 on C5 equatorial; O10 on C9 axial | 0.012
- 3: C1-Si2-C5-C6 52°; C8-C9-O10-C11 63°; C9-O10-C11-C12 -132°; C12-C13-N14-O15 179°; Si2 on C5 equatorial; O10 on C9 axial | 0.038

**C[Si](C)(C)[C@H]1CCC[C@@H](Oc2cc([N+](=O)[O-])c(F)s2)C1**

- 1: C1-Si2-C5-C6 -64°; C8-C9-O10-C11 -160°; C9-O10-C11-C12 3°; C12-C13-N14-O15 -1°; Si2 on C5 equatorial; O10 on C9 equatorial | 0.000
- 2: C1-Si2-C5-C6 177°; C8-C9-O10-C11 -163°; C9-O10-C11-C12 5°; C12-C13-N14-O15 -180°; Si2 on C5 equatorial; O10 on C9 equatorial | 0.000
- 3: C1-Si2-C5-C6 -178°; C8-C9-O10-C11 -161°; C9-O10-C11-C12 2°; C12-C13-N14-O15 -2°; Si2 on C5 equatorial; O10 on C9 equatorial | 0.001
- 4: C1-Si2-C5-C6 57°; C8-C9-O10-C11 -80°; C9-O10-C11-C12 -1°; C12-C13-N14-O15 1°; Si2 on C5 equatorial; O10 on C9 equatorial | 0.010
- 5: C1-Si2-C5-C6 58°; C8-C9-O10-C11 -176°; C9-O10-C11-C12 -127°; C12-C13-N14-O15 -179°; Si2 on C5 equatorial; O10 on C9 equatorial | 0.033

**F[C@H]1CC[C@H]2CCCC[C@H]2N1**

- 1: F1 on C2 equatorial; C6 on C5 axial; C9 on C10 equatorial; C4 on C5 equatorial; N11 on C10 axial | 0.000
- 2: differs in other angles | 0.115
- 3: differs in other angles | 0.291

**F[C@H]1CC[C@H]2CCCC[C@@H]2N1**

- 1: F1 on C2 axial; C6 on C5 equatorial; C9 on C10 equatorial; C4 on C5 equatorial; N11 on C10 equatorial | 0.000
- 2: F1 on C2 axial; C6 on C5 equatorial; C9 on C10 equatorial; C4 on C5 equatorial; N11 on C10 equatorial | 0.213
- 3: differs in other angles | 0.286